## Enthalpies of isomers (computed, isolated molecules, 298.15 K)

### C12H15NO (±0.6 kcal/mol)

isomer: ΔH relative to the lowest isomer listed (kcal/mol)
O=C(Cc1ccncc1)CC1CCC1: 14.2
C=CCCC(=O)Cc1ccc(N)cc1: 3.3
C=CCC(=O)N(C)Cc1ccccc1: 2.9
C=CCN(C)C(=O)Cc1ccccc1: 2.4
C=C(C)CC(=O)Cc1ccc(N)cc1: 0.0

### C8H11F3O (±0.2 kcal/mol)

COC/C=C\[C@@H]1C[C@@H]1C(F)(F)F: 3.3
COC/C=C/[C@@H]1C[C@@H]1C(F)(F)F: 2.6
COC/C=C\[C@@H]1C[C@H]1C(F)(F)F: 1.2
COC/C=C/[C@@H]1C[C@H]1C(F)(F)F: 0.0

### C15H23N3O3 (±0.3 kcal/mol)

CC[C@@H]1CCCC[C@@H]2C[C@H](C(=O)Nc3ncno3)CO[C@H]12: 4.5
CC[C@@H]1CCCC[C@@H]2C[C@@H](C(=O)Nc3ncno3)CO[C@@H]12: 4.3
CC[C@@H]1CCCC[C@@H]2C[C@@H](C(=O)Nc3ncno3)CO[C@H]12: 3.5
CC[C@@H]1CCCC[C@@H]2C[C@H](C(=O)Nc3ncno3)CO[C@@H]12: 0.0

### C6H3F3N2O2 (±0.6 kcal/mol)

O=[N+]([O-])c1ccncc1C(F)(F)F: 84.5
N#CCc1cc(OC(F)(F)F)on1: 56.4
O=Cc1nccc(OC(F)(F)F)n1: 22.1
O=C(O)c1ncc(C(F)(F)F)cn1: 7.7
N#C[C@@H]1C(=O)NC(=O)[C@H]1C(F)(F)F: 0.0

### C10H15N5O3S (±0.3 kcal/mol)

C#CO/N=C\n1ncc(C(C)(C)NC)c1S(N)(=O)=O: 3.0
C#CO/N=C/n1ncc(C(C)(C)NC)c1S(N)(=O)=O: 0.0

### C10H16F2O (±0.2 kcal/mol)

C=C[C@@H](COC)C[C@H](C=C)C(F)F: 1.7
C=C[C@@H](COC)C[C@@H](C=C)C(F)F: 0.0